Computed geometry (gas phase, Å, at the energy minimum)

CN[C@H]1[C@H](F)[C@@H]1S(=O)(=O)COC, C6H12FNO3S:

Rotational constants (GHz): 1.469, 0.485, 0.464

24
CN[C@H]1[C@H](F)[C@@H]1S(=O)(=O)COC
H -3.354 2.764 -0.191
H 0.247 0.165 1.319
H 1.532 -2.603 -1.534
O -0.336 -2.373 0.661
H -1.945 0.693 -0.809
C 0.080 1.402 -0.510
F 0.361 1.272 -1.836
O 2.485 -1.456 -0.077
H 1.932 -2.999 1.211
C -2.560 3.035 0.513
C -0.133 0.163 0.309
H -3.000 3.574 1.348
N -1.820 1.885 1.021
H 1.628 -0.835 -1.807
H -1.869 3.705 0.003
H 3.104 -3.434 -0.060
H 0.627 2.209 -0.046
C -1.287 1.087 -0.037
H -2.420 1.313 1.600
C 1.516 -1.617 -1.059
O -1.036 -1.450 -1.541
C 2.789 -2.653 0.636
H 3.611 -2.408 1.300
S -0.151 -1.440 -0.414

CN[C@H]1[C@@H](F)[C@@H]1S(=O)(=O)COC, C6H12FNO3S:

Rotational constants (GHz): 1.093, 0.610, 0.482

24
CN[C@H]1[C@@H](F)[C@@H]1S(=O)(=O)COC
H -0.826 0.369 -2.867
C 1.664 0.846 0.190
H 2.471 1.463 0.596
F -3.168 -0.745 1.147
H -2.730 -1.035 -1.131
C -1.781 0.555 -0.359
C 3.103 -0.964 0.662
O -0.081 2.192 1.584
C -1.198 -0.547 -2.408
S 0.389 0.840 1.457
H 2.769 -1.083 1.690
O 0.887 0.133 2.601
C -2.299 0.294 1.002
H -1.558 1.593 -0.576
N -2.249 -0.209 -1.459
H -2.507 1.112 1.674
H 1.227 1.332 -0.681
H 3.364 -1.928 0.238
C -0.879 -0.092 0.708
O 2.064 -0.437 -0.162
H -0.349 -1.067 -1.950
H -0.672 -1.148 0.609
H 3.974 -0.306 0.631
H -1.615 -1.169 -3.196

C[C@H]1C(=O)NC(=O)[C@H]1CO, C6H9NO3:

Rotational constants (GHz): 2.287, 1.080, 0.795

19
C[C@H]1C(=O)NC(=O)[C@H]1CO
O -0.973 2.526 -1.499
H -0.223 -1.351 1.488
C -1.888 -0.184 -0.396
C -0.357 1.685 -0.900
H 1.491 -0.627 -0.910
C 0.690 -0.376 -0.211
H -1.966 0.135 0.644
O 1.970 0.794 1.516
O 1.707 -2.050 1.209
H -0.497 -0.115 -2.032
H -2.060 -1.257 -0.439
H 0.061 -2.410 0.106
C 0.482 -1.591 0.687
N 0.611 1.944 0.062
H 2.116 -1.300 1.656
C -0.522 0.174 -0.983
C 1.195 0.811 0.587
H 0.832 2.874 0.379
H -2.669 0.317 -0.963

CN(C)c1cscc1[P@](C)CBr, C8H13BrNPS:

Rotational constants (GHz): 0.634, 0.403, 0.368

25
CN(C)c1cscc1[P@](C)CBr
C 1.823 1.391 -0.343
C -0.405 0.271 0.919
H 0.804 2.642 2.149
H 1.083 1.390 3.389
C -1.369 0.813 1.724
C -2.356 -0.365 -0.191
H 2.857 1.717 -0.280
H 1.044 -2.031 0.204
H -0.219 -1.714 -3.156
S -2.950 0.520 1.147
C -0.926 -1.356 -2.409
H 2.452 2.113 2.551
C -0.987 -0.436 -0.194
H -3.041 -0.784 -0.907
C 1.419 1.789 2.433
H -1.230 1.412 2.607
P 1.380 0.462 1.177
C 0.488 -2.257 -0.701
H 1.189 -2.595 -1.463
H -0.219 -3.069 -0.488
H -1.693 -2.130 -2.269
H -1.402 -0.451 -2.779
H 1.687 0.736 -1.198
Br 0.773 2.991 -0.737
N -0.201 -1.063 -1.186

O=C(O)c1cc(CO)ccn1, C7H7NO3:

Rotational constants (GHz): 2.673, 0.644, 0.521

18
O=C(O)c1cc(CO)ccn1
O -1.468 -2.926 2.037
C 0.981 2.116 -0.426
C -0.544 -1.071 0.873
O -0.765 -1.185 3.242
H 0.294 2.830 0.037
H 1.641 3.328 -1.791
H -1.480 -3.105 1.080
H -0.670 -1.850 -2.274
C 0.025 0.190 0.857
O 1.240 2.459 -1.772
H 0.361 0.406 -2.490
C 0.113 0.008 -1.519
N -0.791 -1.795 -0.224
H 0.187 0.704 1.795
H 1.903 2.110 0.164
C -0.928 -1.714 2.176
C 0.365 0.749 -0.371
C -0.463 -1.253 -1.396

O=C(CF)O/N=C/c1ccco1, C7H6FNO3:

Rotational constants (GHz): 2.778, 0.372, 0.329

18
O=C(CF)O/N=C/c1ccco1
C 1.321 -1.167 3.155
H 2.980 -0.294 1.905
C -0.796 1.172 -2.939
O 0.288 1.009 -2.118
C 0.948 -0.332 1.121
C -2.123 0.679 -2.398
F -3.090 0.923 -3.335
C 0.006 -1.276 2.840
N -0.057 0.388 -0.896
C 1.942 -0.548 2.030
H 1.962 0.615 -0.546
O -0.636 1.680 -4.003
C 0.999 0.267 -0.186
H -2.075 -0.388 -2.193
H 1.786 -1.484 4.071
H -0.845 -1.669 3.363
O -0.242 -0.773 1.605
H -2.371 1.198 -1.475